A distorted molecule, calculated forces (kcal/mol/Å, ±0.2) and positions (Å). Atoms in the order of the SMILES, hydrogens last

**Fc1ccc(C(=S)Cc2ccc(Cl)cc2)cc1**

Energy above the relaxed shape: 135.2 kcal/mol

atom  Fx (kcal/mol/Å)  Fy (kcal/mol/Å)  Fz (kcal/mol/Å)  x (Å)   y (Å)   z (Å)
F1    25.3             -47.6            12.2             -0.478  4.830   -0.825
C2    -13.0            -32.5            51.1             0.130   3.631   -0.459
C3    2.9              90.8             -46.2            -0.595  2.688   0.463
C4    -250.3           92.8             57.6             0.036   1.480   0.825
C5    211.6            -22.1            -96.2            1.190   1.230   0.481
C6    81.0             -120.7           37.4             1.778   -0.019  0.668
S7    -63.8            24.2             8.4              3.425   -0.503  0.332
C8    68.7             65.1             105.8            0.899   -1.167  1.334
C9    -8.7             -26.8            -29.2            -0.105  -1.624  0.451
C10   -118.8           -55.8            -111.4           -1.295  -1.795  1.018
C11   151.8            28.3             -51.0            -2.498  -2.319  0.215
C12   -130.2           -32.0            64.0             -2.042  -2.540  -1.137
Cl13  54.1             26.4             19.0             -3.504  -3.343  -2.154
C14   -159.6           -73.8            -122.8           -0.752  -2.423  -1.601
C15   11.0             74.6             207.5            0.180   -2.032  -0.901
C16   102.7            3.5              -40.1            1.914   2.125   -0.325
C17   -153.7           -20.4            65.1             1.528   3.319   -0.812
H18   40.9             -24.7            -20.5            -1.604  3.073   0.876
H19   0.3              -17.9            13.8             -0.633  0.856   1.358
H20   -13.2            32.4             -27.2            1.533   -2.006  1.807
H21   28.3             -32.5            -65.4            0.396   -0.640  2.376
H22   -5.6             23.0             88.0             -1.563  -1.627  1.962
H23   -27.2            -5.1             3.1              -3.428  -2.502  0.656
H24   7.7              -10.2            -45.4            -0.611  -2.760  -2.568
H25   150.1            17.5             -55.6            1.072   -1.862  -1.172
H26   -48.3            -8.7             29.2             2.999   1.912   -0.700
H27   55.9             52.2             -51.1            2.019   4.010   -1.328